**Computed bond lengths and angles (isolated molecules, atoms numbered as in the SMILES, hydrogens last)**

**CC(=O)NCC(=O)CC(C)(C)C**

| bond | length (Å) |
| --- | --- |
| C1-C2 | 1.508 |
| C2=O3 | 1.220 |
| C2-N4 | 1.355 |
| N4-C5 | 1.432 |
| C5-C6 | 1.511 |
| C6=O7 | 1.214 |
| C6-C8 | 1.507 |
| C8-C9 | 1.546 |
| C9-C10 | 1.527 |
| C9-C11 | 1.528 |
| C9-C12 | 1.526 |
| C1-H13 | 1.088 |
| C1-H14 | 1.087 |
| C1-H15 | 1.088 |
| N4-H16 | 1.006 |
| C5-H17 | 1.095 |
| C5-H18 | 1.093 |
| C8-H19 | 1.092 |
| C8-H20 | 1.091 |
| C10-H21 | 1.091 |
| C10-H22 | 1.091 |
| C10-H23 | 1.091 |
| C11-H24 | 1.091 |
| C11-H25 | 1.090 |
| C11-H26 | 1.091 |
| C12-H27 | 1.091 |
| C12-H28 | 1.091 |
| C12-H29 | 1.088 |

| angle | value (degrees) |
| --- | --- |
| C1-C2-O3 | 122.4 |
| C1-C2-N4 | 115.8 |
| O3-C2-N4 | 121.8 |
| C2-N4-C5 | 121.2 |
| N4-C5-C6 | 110.2 |
| C5-C6-O7 | 120.8 |
| C5-C6-C8 | 116.5 |
| O7-C6-C8 | 122.7 |
| C6-C8-C9 | 113.5 |
| C8-C9-C10 | 107.4 |
| C8-C9-C11 | 110.5 |
| C8-C9-C12 | 110.6 |
| C10-C9-C11 | 109.2 |
| C10-C9-C12 | 109.3 |

**CS(=O)(=O)[C@@H]1C[C@H](C(F)(F)F)CN1**

| bond | length (Å) |
| --- | --- |
| C1-S2 | 1.763 |
| S2=O3 | 1.435 |
| S2=O4 | 1.435 |
| S2-C5 | 1.799 |
| C5-C6 | 1.548 |
| C6-C7 | 1.533 |
| C7-C8 | 1.504 |
| C8-F9 | 1.335 |
| C8-F10 | 1.341 |
| C8-F11 | 1.340 |
| C7-C12 | 1.533 |
| C12-N13 | 1.466 |
| N13-C5 | 1.457 |
| C1-H14 | 1.087 |
| C1-H15 | 1.085 |
| C1-H16 | 1.087 |
| C5-H17 | 1.089 |
| C6-H18 | 1.085 |
| C6-H19 | 1.090 |
| C7-H20 | 1.091 |
| C12-H21 | 1.089 |
| C12-H22 | 1.086 |
| N13-H23 | 1.011 |

| angle | value (degrees) |
| --- | --- |
| C1-S2-O3 | 108.9 |
| C1-S2-O4 | 108.2 |
| C1-S2-C5 | 103.8 |
| O3-S2-O4 | 119.8 |
| O3-S2-C5 | 107.1 |
| O4-S2-C5 | 107.9 |
| S2-C5-C6 | 108.2 |
| S2-C5-N13 | 109.3 |
| C6-C5-N13 | 108.7 |
| C5-C6-C7 | 103.2 |
| C6-C7-C8 | 113.5 |
| C6-C7-C12 | 103.3 |
| C8-C7-C12 | 113.8 |
| C7-C8-F9 | 112.5 |

**O=N[C@@H](CCc1ccccc1)[N+](=O)[O-]**

| bond | length (Å) |
| --- | --- |
| O1=N2 | 1.201 |
| N2-C3 | 1.506 |
| C3-C4 | 1.514 |
| C4-C5 | 1.532 |
| C5-C6 | 1.505 |
| C6:C7 | 1.396 |
| C7:C8 | 1.389 |
| C8:C9 | 1.392 |
| C9:C10 | 1.390 |
| C10:C11 | 1.392 |
| C3-N12 | 1.493 |
| N12=O13 | 1.219 |
| N12-O14 | 1.222 |
| C11:C6 | 1.394 |
| C3-H15 | 1.087 |
| C4-H16 | 1.091 |
| C4-H17 | 1.090 |
| C5-H18 | 1.092 |
| C5-H19 | 1.090 |
| C7-H20 | 1.083 |
| C8-H21 | 1.081 |
| C9-H22 | 1.081 |
| C10-H23 | 1.081 |
| C11-H24 | 1.083 |

| angle | value (degrees) |
| --- | --- |
| O1-N2-C3 | 110.9 |
| N2-C3-C4 | 110.7 |
| N2-C3-N12 | 105.2 |
| C4-C3-N12 | 110.8 |
| C3-C4-C5 | 112.4 |
| C4-C5-C6 | 112.5 |
| C5-C6-C7 | 120.0 |
| C5-C6-C11 | 121.2 |
| C7-C6-C11 | 118.8 |
| C6-C7-C8 | 120.8 |
| C7-C8-C9 | 120.0 |
| C8-C9-C10 | 119.7 |
| C9-C10-C11 | 120.2 |
| C10-C11-C6 | 120.6 |